## Computed dissociation curves (isolated molecules, molecules kept rigid in the shapes that they have in contact, zero with the same shapes far apart, ±0.004 eV)

### C#C[C@@H](C)N=O and CC(=O)O, N···H

distance (Å): energy (eV)
1.57: -0.108
1.77: -0.300
1.97: -0.342
2.17: -0.320
2.37: -0.277
2.67: -0.209
2.97: -0.154
3.47: -0.093
3.97: -0.058
4.97: -0.026
5.97: -0.012
7.97: -0.004

### CC(=O)[O-] and CBr, O···C

2.41: -0.427
2.61: -0.563
2.81: -0.595
3.01: -0.576
3.21: -0.536
3.51: -0.463
3.81: -0.394
4.31: -0.302
4.81: -0.238
5.81: -0.155
6.81: -0.109
8.81: -0.064

### O=C[C@@H]1C=N1 and c1ccccc1, C···C

2.99: -0.154
3.19: -0.224
3.39: -0.241
3.59: -0.230
3.79: -0.208
4.09: -0.169
4.39: -0.133
4.89: -0.087
5.39: -0.056
6.39: -0.024
7.39: -0.011
9.39: -0.003

### O[C@@H](S)[C@@H]1CO1 and C1CCOC1, H···O

1.39: -0.096
1.59: -0.371
1.79: -0.430
1.99: -0.400
2.19: -0.341
2.49: -0.251
2.79: -0.178
3.29: -0.100
3.79: -0.057
4.79: -0.021
5.79: -0.009
7.79: -0.003

### N=CC(F)F and Cl, N···Cl

2.78: -0.109
2.98: -0.262
3.18: -0.297
3.38: -0.278
3.58: -0.239
3.88: -0.177
4.18: -0.125
4.68: -0.069
5.18: -0.038
6.18: -0.014
7.18: -0.005
9.18: -0.001

### NC(=O)CO and CC, C···C

3.08: -0.034
3.28: -0.093
3.48: -0.106
3.68: -0.098
3.88: -0.084
4.18: -0.062
4.48: -0.044
4.98: -0.024
5.48: -0.014
6.48: -0.005
7.48: -0.003
9.48: -0.001